**Calculated effects of one substituent (gas phase, 298.15 K, from a machine-learned potential, ±0.6 kcal/mol)**

Addition of hydrogen cyanide to the carbonyl group with C#N:

| substituent | molecule | product | reaction enthalpy (kcal/mol) |
| --- | --- | --- | --- |
| 4-nitrophenyl | CSCC(=O)CC(O)c1ccc([N+](=O)[O-])cc1 | CSCC(O)(C#N)CC(O)c1ccc([N+](=O)[O-])cc1 | -10.8 |
| H | CSCC(=O)CCO | CSCC(O)(C#N)CCO | -10.5 |
| cyano | CSCC(=O)CC(O)C#N | CSCC(O)(C#N)CC(O)C#N | -9.6 |
| silyl | CSCC(=O)CC(O)[SiH3] | CSCC(O)(C#N)CC(O)[SiH3] | -9.2 |
| ethyl | CCC(O)CC(=O)CSC | CCC(O)CC(O)(C#N)CSC | -9.1 |
| nitro | CSCC(=O)CC(O)[N+](=O)[O-] | CSCC(O)(C#N)CC(O)[N+](=O)[O-] | -6.4 |

Cleavage of the disulfide with hydrogen with [H][H]:

| substituent | molecule | product | reaction enthalpy (kcal/mol) |
| --- | --- | --- | --- |
| hydroxymethyl | OCCSSCc1cccs1 | OCCS + SCc1cccs1 | -2.5 |
| H | CSSCc1cccs1 | CS + SCc1cccs1 | -2.2 |
| isopropyl | CC(C)CSSCc1cccs1 | CC(C)CS + SCc1cccs1 | -1.8 |
| 2-hydroxyethyl | OCCCSSCc1cccs1 | OCCCS + SCc1cccs1 | -0.9 |
| phenoxy | c1ccc(OCSSCc2cccs2)cc1 | SCOc1ccccc1 + SCc1cccs1 | -0.8 |
| trimethylsilyl | C[Si](C)(C)CSSCc1cccs1 | C[Si](C)(C)CS + SCc1cccs1 | -0.4 |
| 4-chlorophenyl | Clc1ccc(CSSCc2cccs2)cc1 | SCc1ccc(Cl)cc1 + SCc1cccs1 | -0.4 |
| 4-nitrophenyl | O=[N+]([O-])c1ccc(CSSCc2cccs2)cc1 | O=[N+]([O-])c1ccc(CS)cc1 + SCc1cccs1 | -0.1 |

Deprotonation enthalpy:

| substituent | molecule | product | deprotonation enthalpy (kcal/mol) |
| --- | --- | --- | --- |
| methylsulfonyl | COC(=O)CNc1cccc(S(C)(=O)=O)c1 | COC(=O)[CH-]Nc1cccc(S(C)(=O)=O)c1 | 354.2 |
| bromo | COC(=O)CNc1cccc(Br)c1 | COC(=O)[CH-]Nc1cccc(Br)c1 | 357.5 |
| carboxy | COC(=O)CNc1cccc(C(=O)O)c1 | COC(=O)[CH-]Nc1cccc(C(=O)O)c1 | 358.3 |
| fluoro | COC(=O)CNc1cccc(F)c1 | COC(=O)[CH-]Nc1cccc(F)c1 | 358.7 |
| mercapto | COC(=O)CNc1cccc(S)c1 | COC(=O)[CH-]Nc1cccc(S)c1 | 358.9 |
| ethynyl | C#Cc1cccc(NCC(=O)OC)c1 | C#Cc1cccc(N[CH-]C(=O)OC)c1 | 359.2 |
| methylthio | COC(=O)CNc1cccc(SC)c1 | COC(=O)[CH-]Nc1cccc(SC)c1 | 360.0 |
| vinyl | C=Cc1cccc(NCC(=O)OC)c1 | C=Cc1cccc(N[CH-]C(=O)OC)c1 | 360.4 |
| cyclopropyl | COC(=O)CNc1cccc(C2CC2)c1 | COC(=O)[CH-]Nc1cccc(C2CC2)c1 | 361.8 |
| isopropyl | COC(=O)CNc1cccc(C(C)C)c1 | COC(=O)[CH-]Nc1cccc(C(C)C)c1 | 361.8 |
| methyl | COC(=O)CNc1cccc(C)c1 | COC(=O)[CH-]Nc1cccc(C)c1 | 362.3 |
| dimethylamino | COC(=O)CNc1cccc(N(C)C)c1 | COC(=O)[CH-]Nc1cccc(N(C)C)c1 | 362.4 |